Calculated bond dissociation enthalpies (isolated molecules, 298.15 K, ±0.5 kcal/mol)

CC(C)(C)CC=CC(=O)CC=O:

| bond | radicals formed | bond dissociation enthalpy (kcal/mol) |
| --- | --- | --- |
| C-C | C[C](C)C + [CH2]C=CC(=O)CC=O | 70.8 |
| C-C | CC(C)(C)CC=C[C]=O + [CH2]C=O | 75.8 |
| C-C | [CH2]C(=O)C=CCC(C)(C)C + [CH]=O | 77.1 |
| C-H | CC(C)(C)[CH]C=CC(=O)CC=O + [H] | 86.4 |
| C-C | [CH3] + C[C](C)CC=CC(=O)CC=O | 87.5 |
| C-H | CC(C)(C)CC=CC(=O)C[C]=O + [H] | 89.8 |
| C-H | CC(C)(C)CC=CC(=O)[CH]C=O + [H] | 90.4 |
| C-C | [CH]=CCC(C)(C)C + O=[C]CC=O | 99.0 |
| C-H | [CH2]C(C)(C)CC=CC(=O)CC=O + [H] | 102.7 |
| C-C | [CH2]C(C)(C)C + [CH]=CC(=O)CC=O | 103.5 |
| C-H | CC(C)(C)C[C]=CC(=O)CC=O + [H] | 106.7 |
| C-H | CC(C)(C)CC=[C]C(=O)CC=O + [H] | 112.3 |

CC(=O)ON1CCC(Br)C1:

| bond | radicals formed | bond dissociation enthalpy (kcal/mol) |
| --- | --- | --- |
| N-O | CC([O])=O + BrC1CC[N]C1 | 50.3 |
| C-O | C[C]=O + [O]N1CCC(Br)C1 | 64.7 |
| C-Br | CC(=O)ON1C[CH]CC1 + [Br] | 68.5 |
| C-C | [CH3] + O=[C]ON1CCC(Br)C1 | 91.4 |
| C-H | CC(=O)ON1[CH]C(Br)CC1 + [H] | 91.6 |
| C-H | CC(=O)ON1[CH]CC(Br)C1 + [H] | 93.3 |
| C-H | CC(=O)ON1CC[C](Br)C1 + [H] | 96.6 |
| C-H | CC(=O)ON1C[CH]C(Br)C1 + [H] | 96.7 |
| C-H | [CH2]C(=O)ON1CCC(Br)C1 + [H] | 98.4 |

C=CC(OC=N)c1ccc(C#N)cc1:

| bond | radicals formed | bond dissociation enthalpy (kcal/mol) |
| --- | --- | --- |
| C-O | C=C[CH]c1ccc(C#N)cc1 + N=C[O] | 59.2 |
| C-H | C=C[C](OC=N)c1ccc(C#N)cc1 + [H] | 79.2 |
| C-C | [CH]=C + N#Cc1ccc([CH]OC=N)cc1 | 85.8 |
| C-C | C=C[CH]OC=N + N#Cc1cc[c]cc1 | 87.2 |
| N-H | C=CC(OC=[N])c1ccc(C#N)cc1 + [H] | 99.4 |
| C-O | C=CC([O])c1ccc(C#N)cc1 + [CH]=N | 99.5 |
| C-H | C=CC(O[C]=N)c1ccc(C#N)cc1 + [H] | 101.2 |
| C-H | C=[C]C(OC=N)c1ccc(C#N)cc1 + [H] | 109.6 |
| C-H | [CH]=CC(OC=N)c1ccc(C#N)cc1 + [H] | 112.1 |
| C-H | C=CC(OC=N)c1[c]cc(C#N)cc1 + [H] | 114.0 |
| C-H | C=CC(OC=N)c1c[c]c(C#N)cc1 + [H] | 114.5 |
| C-C | C=CC(OC=N)c1cc[c]cc1 + [C]#N | 134.1 |

Cc1cccc(C(=O)c2cccc3ccncc23)c1OC(F)(F)F:

| bond | radicals formed | bond dissociation enthalpy (kcal/mol) |
| --- | --- | --- |
| C-O | Cc1cccc(C(=O)c2cccc3ccncc23)c1[O] + F[C](F)F | 80.0 |
| C-H | [CH2]c1cccc(C(=O)c2cccc3ccncc23)c1OC(F)(F)F + [H] | 91.1 |
| C-C | Cc1ccc[c]c1OC(F)(F)F + O=[C]c1cccc2ccncc12 | 96.0 |
| C-C | Cc1cccc([C]=O)c1OC(F)(F)F + [c]1cccc2ccncc12 | 96.6 |
| C-H | Cc1cccc(C(=O)c2cccc3ccn[c]c23)c1OC(F)(F)F + [H] | 104.5 |
| C-C | [CH3] + O=C(c1ccc[c]c1OC(F)(F)F)c1cccc2ccncc12 | 105.8 |
| C-O | Cc1[c]c(C(=O)c2cccc3ccncc23)ccc1 + [O]C(F)(F)F | 108.2 |
| C-H | Cc1cccc(C(=O)c2cccc3c[c]ncc23)c1OC(F)(F)F + [H] | 108.5 |
| C-H | Cc1cccc(C(=O)c2[c]ccc3ccncc23)c1OC(F)(F)F + [H] | 112.8 |
| C-H | Cc1cccc(C(=O)c2c[c]cc3ccncc23)c1OC(F)(F)F + [H] | 113.0 |
| C-H | Cc1[c]ccc(C(=O)c2cccc3ccncc23)c1OC(F)(F)F + [H] | 113.1 |
| C-H | Cc1cccc(C(=O)c2cccc3[c]cncc23)c1OC(F)(F)F + [H] | 113.3 |
| C-H | Cc1c[c]cc(C(=O)c2cccc3ccncc23)c1OC(F)(F)F + [H] | 113.3 |
| C-H | Cc1cccc(C(=O)c2cc[c]c3ccncc23)c1OC(F)(F)F + [H] | 113.4 |
| C-H | Cc1cc[c]c(C(=O)c2cccc3ccncc23)c1OC(F)(F)F + [H] | 115.0 |
| C-F | Cc1cccc(C(=O)c2cccc3ccncc23)c1O[C](F)F + [F] | 127.8 |

CC(=NO)c1ccc(C#N)cc1:

| bond | radicals formed | bond dissociation enthalpy (kcal/mol) |
| --- | --- | --- |
| N-O | CC(=[N])c1ccc(C#N)cc1 + [OH] | 63.1 |
| O-H | CC(=N[O])c1ccc(C#N)cc1 + [H] | 84.0 |
| C-H | [CH2]C(=NO)c1ccc(C#N)cc1 + [H] | 89.7 |
| C-C | [CH3] + N#Cc1ccc([C]=NO)cc1 | 95.8 |
| C-C | C[C]=NO + N#Cc1cc[c]cc1 | 110.2 |
| C-H | CC(=NO)c1[c]cc(C#N)cc1 + [H] | 112.6 |
| C-H | CC(=NO)c1c[c]c(C#N)cc1 + [H] | 114.6 |
| C-C | CC(=NO)c1cc[c]cc1 + [C]#N | 134.0 |

OOc1ccc(C2CC2)cc1:

| bond | radicals formed | bond dissociation enthalpy (kcal/mol) |
| --- | --- | --- |
| O-O | [OH] + [O]c1ccc(C2CC2)cc1 | 19.9 |
| C-O | [O]O + [c]1ccc(C2CC2)cc1 | 83.2 |
| O-H | [O]Oc1ccc(C2CC2)cc1 + [H] | 85.2 |
| C-H | OOc1ccc([C]2CC2)cc1 + [H] | 97.3 |
| C-H | OOc1ccc(C2[CH]C2)cc1 + [H] | 108.1 |
| C-H | OOc1c[c]c(C2CC2)cc1 + [H] | 112.1 |
| C-C | OOc1cc[c]cc1 + [CH]1CC1 | 113.0 |
| C-H | OOc1[c]cc(C2CC2)cc1 + [H] | 114.5 |

Sc1cccc2ccc(Cl)cc12:

| bond | radicals formed | bond dissociation enthalpy (kcal/mol) |
| --- | --- | --- |
| S-H | [S]c1cccc2ccc(Cl)cc12 + [H] | 78.5 |
| C-S | [SH] + Clc1ccc2ccc[c]c2c1 | 87.8 |
| C-Cl | Sc1cccc2cc[c]cc12 + [Cl] | 96.8 |
| C-H | Sc1c[c]cc2ccc(Cl)cc12 + [H] | 113.1 |
| C-H | Sc1cccc2[c]cc(Cl)cc12 + [H] | 113.3 |
| C-H | Sc1cccc2ccc(Cl)[c]c12 + [H] | 113.4 |
| C-H | Sc1[c]ccc2ccc(Cl)cc12 + [H] | 113.5 |
| C-H | Sc1cc[c]c2ccc(Cl)cc12 + [H] | 113.5 |
| C-H | Sc1cccc2c[c]c(Cl)cc12 + [H] | 114.7 |

CN(C)CNC(=O)C(CO)CCN:

| bond | radicals formed | bond dissociation enthalpy (kcal/mol) |
| --- | --- | --- |
| C-N | C[N]C + [CH2]NC(=O)C(CO)CCN | 75.5 |
| C-N | [CH3] + C[N]CNC(=O)C(CO)CCN | 77.1 |
| C-C | [CH2]C(CO)C(=O)NCN(C)C + [CH2]N | 81.8 |
| C-C | CN(C)CNC(=O)[CH]CCN + [CH2]O | 82.9 |
| C-C | CN(C)CNC(=O)[CH]CO + [CH2]CN | 85.2 |
| C-N | [CH2]CC(CO)C(=O)NCN(C)C + [NH2] | 85.8 |
| C-C | CN(C)CN[C]=O + NCC[CH]CO | 86.4 |
| C-H | CN(C)[CH]NC(=O)C(CO)CCN + [H] | 87.9 |
| C-H | CN(C)CNC(=O)C(CO)C[CH]N + [H] | 89.8 |
| C-N | [CH2]N(C)C + [NH]C(=O)C(CO)CCN | 91.0 |
| C-H | CN(C)CNC(=O)[C](CO)CCN + [H] | 94.5 |
| C-H | CN(C)CNC(=O)C([CH]O)CCN + [H] | 95.2 |
| C-H | [CH2]N(C)CNC(=O)C(CO)CCN + [H] | 96.0 |
| C-H | CN(C)CNC(=O)C([CH]CN)CO + [H] | 96.4 |
| C-N | CN(C)C[NH] + NCCC([C]=O)CO | 97.0 |
| C-O | [CH2]C(CCN)C(=O)NCN(C)C + [OH] | 97.3 |
| N-H | CN(C)CNC(=O)C(CO)CC[NH] + [H] | 98.9 |
| O-H | CN(C)CNC(=O)C(C[O])CCN + [H] | 107.4 |
| N-H | CN(C)C[N]C(=O)C(CO)CCN + [H] | 110.3 |